## Computed conformers (isolated molecules, atoms numbered as in the SMILES, hydrogens last, from a machine-learned potential, ±0.004 eV)

### C=C[C@@H]1CC[C@@H](c2cccs2)C1

conformer: shape, energy above the lowest (eV)
1: C1-C2-C3-C4 -119°; C5-C6-C7-C8 132°, 0.000
2: C1-C2-C3-C4 -4°; C5-C6-C7-C8 -115°, 0.009
3: C1-C2-C3-C4 -120°; C5-C6-C7-C8 -145°, 0.011
4: C1-C2-C3-C4 125°; C5-C6-C7-C8 -114°, 0.012
5: C1-C2-C3-C4 116°; C5-C6-C7-C8 -125°, 0.016

### C=CC1CCCC1 (vinylcyclopentane)

1: C1-C2-C3-C4 122°, 0.000
2: C1-C2-C3-C4 4°, 0.032
3: C1-C2-C3-C4 2°, 0.041
4: C1-C2-C3-C4 118°, 0.077

19
C=CC1CCCC1 conformer 1, 0.000 eV
C 2.686 1.025 -0.803
C 1.376 0.835 -0.952
C 0.498 0.101 0.004
C -0.666 0.940 0.542
C -1.633 -0.089 1.142
C -1.361 -1.410 0.380
C -0.241 -1.087 -0.620
H 3.214 0.637 0.059
H 3.264 1.570 -1.536
H 0.880 1.237 -1.832
H 1.101 -0.254 0.846
H -1.136 1.456 -0.300
H -0.346 1.698 1.254
H -1.430 -0.219 2.205
H -2.670 0.231 1.054
H -2.251 -1.786 -0.121
H -1.035 -2.185 1.072
H -0.665 -0.767 -1.575
H 0.415 -1.933 -0.820

19
C=CC1CCCC1 conformer 2, 0.032 eV
C -1.497 -1.631 -1.659
C -0.291 -1.067 -1.601
C 0.110 0.042 -0.682
C -0.926 0.502 0.338
C -0.114 1.381 1.292
C 1.294 0.741 1.334
C 1.307 -0.316 0.213
H -2.311 -1.301 -1.029
H -1.700 -2.441 -2.345
H 0.488 -1.434 -2.262
H 0.396 0.908 -1.292
H -1.313 -0.373 0.868
H -1.772 1.023 -0.109
H -0.052 2.393 0.891
H -0.569 1.454 2.278
H 1.497 0.283 2.301
H 2.064 1.493 1.173
H 1.139 -1.312 0.626
H 2.247 -0.344 -0.336

19
C=CC1CCCC1 conformer 3, 0.041 eV
C -2.225 -0.619 -0.246
C -1.606 0.524 0.042
C -0.291 0.686 0.752
C 0.400 -0.626 1.127
C 1.131 -1.086 -0.153
C 1.193 0.157 -1.070
C 0.742 1.326 -0.188
H -1.818 -1.581 0.036
H -3.166 -0.621 -0.777
H -2.067 1.454 -0.277
H -0.455 1.316 1.630
H 1.127 -0.418 1.913
H -0.287 -1.375 1.519
H 2.126 -1.458 0.083
H 0.596 -1.897 -0.643
H 0.498 0.041 -1.901
H 2.183 0.317 -1.492
H 1.580 1.699 0.405
H 0.338 2.161 -0.760

19
C=CC1CCCC1 conformer 4, 0.077 eV
C 1.968 1.626 0.146
C 1.257 1.049 -0.823
C 0.474 -0.231 -0.752
C -1.038 0.052 -1.008
C -1.790 -0.656 0.123
C -0.801 -0.611 1.284
C 0.516 -0.969 0.599
H 2.070 1.189 1.129
H 2.470 2.567 -0.026
H 1.197 1.557 -1.781
H 0.855 -0.884 -1.540
H -1.218 1.126 -0.947
H -1.357 -0.275 -1.996
H -2.748 -0.188 0.346
H -1.984 -1.698 -0.144
H -0.750 0.404 1.686
H -1.056 -1.285 2.100
H 0.538 -2.044 0.416
H 1.397 -0.730 1.191

### C=CC[C@@H]1CC[C@H](C(=O)O)C1

1: C1-C2-C3-C4 117°; C2-C3-C4-C5 -65°; C6-C7-C8-O9 -95°; C7-C8-O10-H23 -177°, 0.000
2: C1-C2-C3-C4 -118°; C2-C3-C4-C5 -179°; C6-C7-C8-O9 -14°; C7-C8-O10-H23 177°, 0.000
3: C1-C2-C3-C4 -117°; C2-C3-C4-C5 -179°; C6-C7-C8-O9 -88°; C7-C8-O10-H23 -176°, 0.001
4: C1-C2-C3-C4 118°; C2-C3-C4-C5 179°; C6-C7-C8-O9 -16°; C7-C8-O10-H23 177°, 0.010
5: C1-C2-C3-C4 -117°; C2-C3-C4-C5 -62°; C6-C7-C8-O9 -16°; C7-C8-O10-H23 177°, 0.010

### C=CC[C@@H]1CC[C@@H](C(=O)OC)C1

1: C1-C2-C3-C4 -120°; C2-C3-C4-C5 -178°; C6-C7-C8-O9 27°; C7-C8-O10-C11 -176°, 0.000
2: C1-C2-C3-C4 118°; C2-C3-C4-C5 -64°; C6-C7-C8-O9 103°; C7-C8-O10-C11 177°, 0.001
3: C1-C2-C3-C4 -119°; C2-C3-C4-C5 -180°; C6-C7-C8-O9 100°; C7-C8-O10-C11 176°, 0.005
4: C1-C2-C3-C4 120°; C2-C3-C4-C5 -65°; C6-C7-C8-O9 29°; C7-C8-O10-C11 -176°, 0.005
5: C1-C2-C3-C4 119°; C2-C3-C4-C5 -180°; C6-C7-C8-O9 96°; C7-C8-O10-C11 176°, 0.019

### C=CC[C@@H]1CC[C@H](C(=O)OC)C1

1: C1-C2-C3-C4 118°; C2-C3-C4-C5 -65°; C6-C7-C8-O9 -90°; C7-C8-O10-C11 -176°, 0.000
2: C1-C2-C3-C4 -118°; C2-C3-C4-C5 -179°; C6-C7-C8-O9 -16°; C7-C8-O10-C11 176°, 0.001
3: C1-C2-C3-C4 -119°; C2-C3-C4-C5 -179°; C6-C7-C8-O9 -86°; C7-C8-O10-C11 -177°, 0.003
4: C1-C2-C3-C4 118°; C2-C3-C4-C5 -64°; C6-C7-C8-O9 -14°; C7-C8-O10-C11 176°, 0.006
5: C1-C2-C3-C4 116°; C2-C3-C4-C5 -180°; C6-C7-C8-O9 -17°; C7-C8-O10-C11 176°, 0.012

### C=CC[C@@H]1CC[C@H](C=O)C1

1: C1-C2-C3-C4 119°; C2-C3-C4-C5 -64°; C6-C7-C8-O9 -114°, 0.000
2: C1-C2-C3-C4 -116°; C2-C3-C4-C5 -177°; C6-C7-C8-O9 -113°, 0.002
3: C1-C2-C3-C4 -115°; C2-C3-C4-C5 -62°; C6-C7-C8-O9 -113°, 0.011
4: C1-C2-C3-C4 120°; C2-C3-C4-C5 -67°; C6-C7-C8-O9 0°, 0.017
5: C1-C2-C3-C4 117°; C2-C3-C4-C5 -65°; C6-C7-C8-O9 4°, 0.017